Molecules relaxed and distorted: calculated positions (Å); atoms in the order of the SMILES, hydrogens last

C=CCc1ccc(-c2ccc(N)cc2)cc1

Relaxed:
atom	x (Å)	y (Å)	z (Å)
C1	-1.866	-4.002	-1.456
C2	-2.609	-3.400	-2.382
C3	-2.650	-1.918	-2.650
C4	-1.744	-1.102	-1.773
C5	-0.391	-0.961	-2.081
C6	0.458	-0.236	-1.255
C7	-0.017	0.370	-0.089
C8	0.888	1.137	0.791
C9	0.466	2.310	1.421
C10	1.316	3.033	2.246
C11	2.623	2.600	2.471
N12	3.501	3.355	3.254
C13	3.054	1.429	1.846
C14	2.199	0.714	1.021
C15	-1.373	0.228	0.217
C16	-2.220	-0.498	-0.612
H17	-1.902	-5.075	-1.334
H18	-1.209	-3.444	-0.804
H19	-3.253	-4.001	-3.014
H20	-3.681	-1.573	-2.533
H21	-2.396	-1.748	-3.700
H22	0.000	-1.419	-2.981
H23	1.499	-0.121	-1.529
H24	-0.537	2.676	1.248
H25	0.967	3.947	2.710
H26	4.246	2.821	3.668
H27	3.046	3.936	3.939
H28	4.064	1.075	2.013
H29	2.550	-0.203	0.568
H30	-1.763	0.671	1.124
H31	-3.265	-0.602	-0.349

1.240 eV higher:
atom	x (Å)	y (Å)	z (Å)
C1	-1.866	-4.002	-1.456
C2	-2.480	-3.280	-2.255
C3	-2.650	-1.918	-2.650
C4	-1.744	-1.102	-1.773
C5	-0.391	-0.961	-2.081
C6	0.458	-0.236	-1.255
C7	-0.017	0.370	-0.089
C8	0.888	1.137	0.791
C9	0.466	2.310	1.421
C10	1.316	3.033	2.246
C11	2.623	2.600	2.471
N12	3.501	3.355	3.254
C13	3.054	1.429	1.846
C14	2.199	0.714	1.021
C15	-1.373	0.228	0.217
C16	-2.220	-0.498	-0.612
H17	-1.902	-5.075	-1.334
H18	-1.209	-3.444	-0.804
H19	-3.253	-4.001	-3.014
H20	-3.681	-1.573	-2.533
H21	-2.396	-1.748	-3.700
H22	0.000	-1.419	-2.981
H23	1.499	-0.121	-1.529
H24	-0.537	2.676	1.248
H25	0.967	3.947	2.710
H26	4.246	2.821	3.668
H27	3.046	3.936	3.939
H28	4.064	1.075	2.013
H29	2.550	-0.203	0.568
H30	-1.763	0.671	1.124
H31	-3.265	-0.602	-0.349

C=CC[C@@H](C=O)/C=C/C(=O)O

Relaxed:
atom	x (Å)	y (Å)	z (Å)
C1	-2.978	1.118	1.763
C2	-2.084	1.563	0.880
C3	-0.654	1.122	0.855
C4	-0.321	0.301	-0.394
C5	-0.385	1.133	-1.665
O6	-0.483	2.334	-1.685
C7	1.054	-0.290	-0.323
C8	1.332	-1.580	-0.526
C9	2.726	-2.062	-0.446
O10	3.694	-1.390	-0.195
O11	2.799	-3.387	-0.691
H12	-4.004	1.454	1.742
H13	-2.701	0.412	2.536
H14	-2.387	2.274	0.121
H15	-0.440	0.516	1.737
H16	0.006	1.991	0.877
H17	-1.043	-0.513	-0.515
H18	-0.306	0.553	-2.602
H19	1.876	0.385	-0.102
H20	0.565	-2.308	-0.747
H21	3.732	-3.622	-0.619

0.384 eV higher:
atom	x (Å)	y (Å)	z (Å)
C1	-2.978	1.118	1.763
C2	-2.084	1.563	0.880
C3	-0.654	1.122	0.855
C4	-0.321	0.301	-0.394
C5	-0.385	1.133	-1.665
O6	-0.483	2.334	-1.685
C7	1.054	-0.290	-0.323
C8	1.332	-1.580	-0.526
C9	2.726	-2.062	-0.446
O10	3.694	-1.390	-0.195
O11	2.799	-3.387	-0.691
H12	-4.004	1.454	1.742
H13	-2.701	0.412	2.536
H14	-2.387	2.274	0.121
H15	-0.440	0.516	1.737
H16	0.006	1.991	0.877
H17	-1.043	-0.513	-0.515
H18	-0.306	0.553	-2.602
H19	1.876	0.385	-0.102
H20	0.657	-2.221	-0.721
H21	3.732	-3.622	-0.619